# Geometry and vibrations, calculated (gas phase, Å, at the energy minimum)

## N[SiH2]Cc1ccco1, C5H9NOSi

17
N[SiH2]Cc1ccco1 C5H9NOSi
C -0.3165 0.8492 2.5797
O 0.8770 -0.1009 0.9508
C -0.7410 1.3870 1.3199
C 0.6611 -0.0405 2.2971
C 0.0536 0.8682 -1.1142
H -1.5012 2.1276 1.1463
H -0.6881 1.0964 3.5577
H -0.4505 -0.5838 -3.4169
C 0.0134 0.7854 0.3654
N 0.7653 -1.9104 -1.5713
H -1.8063 -1.0639 -1.5082
H 1.0525 1.1532 -1.4528
H 0.7994 -2.7902 -2.0566
Si -0.4270 -0.7439 -1.9488
H 1.0652 -2.0054 -0.6148
H 1.2807 -0.6771 2.9003
H -0.6376 1.6493 -1.4335

Harmonic vibrations (cm^-1): 30, 94, 105, 187, 263, 283, 345, 407, 527, 608, 638, 670, 713, 735, 741, 774, 814, 850, 874, 883, 899, 941, 955, 998, 1027, 1090, 1137, 1175, 1199, 1258, 1276, 1418, 1438, 1554, 1585, 1639, 2205, 2244, 3041, 3102, 3258, 3269, 3294, 3582, 3682
Zero-point energy: 346 kJ/mol
Entropy at 298.15 K (vibrations below 60 cm^-1 counted as 60): 387.2 J/(mol K)
Rotational constants (GHz): 3.868, 1.094, 0.926

## CC(=O)NCC(=O)/C=C/CC(C)C, C10H17NO2

30
CC(=O)NCC(=O)/C=C/CC(C)C C10H17NO2
C -2.7230 0.3028 -1.9689
C 1.5112 0.4907 1.2325
H 0.5129 0.8670 1.4689
H -3.7501 0.6635 -1.9236
H -2.9557 -1.1837 -0.4466
C -0.2527 -0.9195 -0.6900
H 4.2639 2.7286 3.0074
C 3.7020 2.2066 3.7784
H -3.5277 -3.0662 -1.9623
O 1.7514 0.8251 3.9374
O 2.6519 1.1557 -0.7436
H 4.3736 1.5487 4.3258
H -3.2582 -2.0266 -3.3628
H -4.5885 -1.6870 -2.2579
C 2.5705 1.3802 3.2222
H 3.1976 1.7219 1.2740
C 0.8025 -0.2262 -1.1331
C 1.7270 0.5221 -0.2670
H -0.4655 -0.9438 0.3748
C -2.6368 -1.1413 -1.4929
H -1.1986 -2.7198 -1.2667
N 2.5215 1.2799 1.8733
C -1.1980 -1.6683 -1.5678
H -0.8511 -1.6270 -2.6034
H -2.1030 0.9662 -1.3674
C -3.5575 -2.0347 -2.3131
H 1.5408 -0.5426 1.5860
H 3.2928 2.9265 4.4821
H 1.0338 -0.1784 -2.1903
H -2.3867 0.3795 -3.0051

Harmonic vibrations (cm^-1): 21, 34, 46, 49, 54, 71, 105, 157, 180, 188, 224, 256, 257, 281, 311, 358, 398, 419, 463, 490, 530, 575, 628, 646, 652, 795, 834, 867, 906, 934, 964, 980, 994, 1003, 1011, 1015, 1062, 1063, 1139, 1153, 1182, 1202, 1229, 1244, 1253, 1278, 1298, 1319, 1344, 1372, 1383, 1392, 1409, 1413, 1425, 1481, 1482, 1490, 1494, 1501, 1503, 1512, 1516, 1548, 1692, 1728, 1743, 3016, 3021, 3028, 3031, 3037, 3059, 3068, 3071, 3101, 3106, 3114, 3118, 3142, 3144, 3152, 3175, 3628
Zero-point energy: 679 kJ/mol
Entropy at 298.15 K (vibrations below 60 cm^-1 counted as 60): 535.1 J/(mol K)
Rotational constants (GHz): 1.709, 0.257, 0.238

## CC(=O)NCC(=O)/C=C\CC(C)C, C10H17NO2

30
CC(=O)NCC(=O)/C=C\CC(C)C C10H17NO2
H -0.6343 1.6090 3.4133
H 0.6076 -0.1043 2.1034
H 0.4315 0.6879 4.4700
C -0.9816 -3.3722 -4.0416
H 0.8941 2.3090 3.9559
H -0.7320 2.9776 1.1863
C -1.4947 -0.3080 -1.9003
H -0.0898 -1.8294 -2.1476
C 2.5643 0.4340 2.7721
C -1.0038 1.3907 -0.1094
H 2.5953 -0.2745 3.5997
C -0.2662 2.0930 0.7662
O 0.4555 -0.4446 -0.5467
H 1.6912 1.3312 0.4228
C 1.1292 0.8003 2.4239
C -0.5662 0.1676 -0.8054
C 0.4095 1.3849 3.6327
C -1.6336 -2.1243 -3.5022
O -2.7015 -1.7102 -3.9227
N -0.9645 -1.4894 -2.5102
H 0.0213 -3.5302 -3.6514
H -1.6281 0.4950 -2.6308
H 3.1255 1.3218 3.0710
H 1.6106 2.6999 1.5414
H -1.6041 -4.2267 -3.7846
H -2.4848 -0.4899 -1.4717
C 1.1176 1.7739 1.2349
H -0.9442 -3.3013 -5.1253
H -1.9955 1.7452 -0.3629
H 3.0714 -0.0163 1.9192

Harmonic vibrations (cm^-1): 17, 39, 43, 49, 55, 77, 101, 162, 192, 208, 234, 252, 274, 314, 337, 359, 413, 421, 464, 491, 511, 593, 627, 646, 733, 748, 848, 878, 903, 932, 969, 979, 995, 999, 1009, 1020, 1025, 1062, 1108, 1153, 1154, 1196, 1202, 1242, 1249, 1266, 1288, 1314, 1368, 1373, 1378, 1407, 1409, 1421, 1456, 1481, 1486, 1487, 1496, 1498, 1501, 1511, 1517, 1549, 1668, 1732, 1749, 3025, 3027, 3027, 3033, 3051, 3054, 3059, 3096, 3102, 3110, 3111, 3114, 3142, 3148, 3152, 3173, 3624
Zero-point energy: 680 kJ/mol
Entropy at 298.15 K (vibrations below 60 cm^-1 counted as 60): 529.7 J/(mol K)
Rotational constants (GHz): 1.948, 0.276, 0.254

## C1CC[C@H]2CCSCCC[C@H]2C1, C11H20S

32
C1CC[C@H]2CCSCCC[C@H]2C1 C11H20S
C 1.5894 -1.8053 1.8736
H 1.1981 -2.8805 0.0731
C 0.9499 0.9398 2.3796
C -0.3229 -1.3528 0.2224
C -1.4067 1.3871 -2.1582
H 1.1951 0.4571 -2.3230
H 2.4033 -1.2609 1.3953
H 0.0100 -3.1533 1.3354
H 1.0332 1.5903 3.2500
C 0.6106 -2.3816 0.8507
H 0.8248 -1.2566 -2.2340
H -0.9461 -1.8527 -0.5215
C 0.4663 -0.2659 -1.9432
S 0.8765 -0.7150 3.1316
H 0.5758 1.9493 -0.3545
H -0.7964 -0.0295 -3.6753
H -0.7332 2.1653 -2.5301
H -2.3865 1.5778 -2.5987
H -1.8435 2.4574 -0.3280
C -0.2481 1.3826 1.5338
H -2.2107 0.7432 -0.2703
H 2.0503 -2.6165 2.4369
H -1.1410 0.8750 1.9051
H -0.4154 2.4482 1.7130
H 1.4615 -0.2064 -0.0749
C 0.4241 -0.1690 -0.4136
C -0.8846 0.0221 -2.5892
C -1.4827 1.4741 -0.6388
H -1.0031 -1.0026 0.9992
H 1.8908 1.0282 1.8332
C -0.1310 1.1957 0.0175
H -1.6080 -0.7445 -2.2973

Harmonic vibrations (cm^-1): 106, 114, 141, 189, 213, 234, 286, 294, 296, 337, 392, 408, 457, 469, 478, 545, 604, 650, 696, 742, 771, 817, 850, 858, 878, 894, 903, 930, 971, 992, 1010, 1021, 1045, 1061, 1085, 1095, 1105, 1119, 1134, 1153, 1176, 1207, 1216, 1235, 1258, 1271, 1288, 1296, 1299, 1320, 1324, 1345, 1352, 1366, 1379, 1384, 1385, 1390, 1394, 1409, 1425, 1461, 1474, 1481, 1486, 1488, 1493, 1496, 1506, 1510, 2980, 3011, 3012, 3015, 3018, 3024, 3026, 3039, 3046, 3050, 3058, 3058, 3061, 3069, 3070, 3073, 3079, 3092, 3096, 3105
Zero-point energy: 774 kJ/mol
Entropy at 298.15 K (vibrations below 60 cm^-1 counted as 60): 429.6 J/(mol K)
Rotational constants (GHz): 1.474, 0.571, 0.458